## Conformers, calculated (gas phase, atoms numbered as in the SMILES, hydrogens last, ±0.4 kJ/mol)

### NC(=O)[C@H]1CCC[C@@H](C2CC2)N1

{"conformer": "1", "shape": "H13-N1-C2-O3 -173°; N1-C2-C4-C5 -99°; C7-C8-C9-C10 -156°; C2 on C4 equatorial; C9 on C8 equatorial", "delta_e_kj_per_mol": 0.00}
{"conformer": "2", "shape": "H13-N1-C2-O3 175°; N1-C2-C4-C5 -149°; C7-C8-C9-C10 -156°; C2 on C4 equatorial; C9 on C8 equatorial", "delta_e_kj_per_mol": 7.22}
{"conformer": "3", "shape": "H13-N1-C2-O3 -171°; N1-C2-C4-C5 -102°; C7-C8-C9-C10 78°; C2 on C4 equatorial; C9 on C8 equatorial", "delta_e_kj_per_mol": 7.41}
{"conformer": "4", "shape": "H13-N1-C2-O3 5°; N1-C2-C4-C5 -146°; C7-C8-C9-C10 95°; C2 on C4 equatorial; C9 on C8 equatorial", "delta_e_kj_per_mol": 10.06}
{"conformer": "5", "shape": "H13-N1-C2-O3 -7°; N1-C2-C4-C5 -100°; C7-C8-C9-C10 -27°; C2 on C4 equatorial; C9 on C8 equatorial", "delta_e_kj_per_mol": 10.79}

### FC(F)(F)O/C=C/C=N/c1ccccc1

{"conformer": "1", "shape": "F1-C2-O5-C6 -60°; C2-O5-C6-C7 -179°; C6-C7-C8-N9 180°; C8-N9-C10-C11 139°", "delta_e_kj_per_mol": 0.00}
{"conformer": "2", "shape": "F1-C2-O5-C6 -180°; C2-O5-C6-C7 180°; C6-C7-C8-N9 -179°; C8-N9-C10-C11 89°", "delta_e_kj_per_mol": 6.06}
{"conformer": "3", "shape": "F1-C2-O5-C6 60°; C2-O5-C6-C7 0°; C6-C7-C8-N9 -180°; C8-N9-C10-C11 -92°", "delta_e_kj_per_mol": 10.69}
{"conformer": "4", "shape": "F1-C2-O5-C6 -60°; C2-O5-C6-C7 180°; C6-C7-C8-N9 -2°; C8-N9-C10-C11 -89°", "delta_e_kj_per_mol": 13.98}
{"conformer": "5", "shape": "F1-C2-O5-C6 -61°; C2-O5-C6-C7 0°; C6-C7-C8-N9 0°; C8-N9-C10-C11 91°", "delta_e_kj_per_mol": 18.97}

### FC(F)(F)O/C=C\C=N\c1ccccc1

{"conformer": "1", "shape": "F1-C2-O5-C6 -60°; C2-O5-C6-C7 -180°; C6-C7-C8-N9 -179°; C8-N9-C10-C11 90°", "delta_e_kj_per_mol": 0.00}
{"conformer": "2", "shape": "F1-C2-O5-C6 -59°; C2-O5-C6-C7 178°; C6-C7-C8-N9 2°; C8-N9-C10-C11 -42°", "delta_e_kj_per_mol": 10.41}
{"conformer": "3", "shape": "F1-C2-O5-C6 -61°; C2-O5-C6-C7 172°; C6-C7-C8-N9 10°; C8-N9-C10-C11 -138°", "delta_e_kj_per_mol": 10.51}
{"conformer": "4", "shape": "F1-C2-O5-C6 -62°; C2-O5-C6-C7 0°; C6-C7-C8-N9 -178°; C8-N9-C10-C11 -40°", "delta_e_kj_per_mol": 15.05}

### CC#CNC(=S)NF

{"conformer": "1", "shape": "C3-N4-C5-S6 1°; N4-C5-N7-F8 28°", "delta_e_kj_per_mol": 0.00}
{"conformer": "2", "shape": "C3-N4-C5-S6 163°; N4-C5-N7-F8 -44°", "delta_e_kj_per_mol": 12.92}
{"conformer": "3", "shape": "C3-N4-C5-S6 177°; N4-C5-N7-F8 163°", "delta_e_kj_per_mol": 16.27}
{"conformer": "4", "shape": "C3-N4-C5-S6 5°; N4-C5-N7-F8 -178°", "delta_e_kj_per_mol": 30.76}

### C=C/C=C(/N)C=O

{"conformer": "1", "shape": "C1-C2-C3-C4 -180°; C3-C4-N5-H12 164°; C3-C4-C6-O7 -176°", "delta_e_kj_per_mol": 0.00}
{"conformer": "2", "shape": "C1-C2-C3-C4 41°; C3-C4-N5-H12 168°; C3-C4-C6-O7 -173°", "delta_e_kj_per_mol": 11.41}
{"conformer": "3", "shape": "C1-C2-C3-C4 -42°; C3-C4-N5-H12 159°; C3-C4-C6-O7 -178°", "delta_e_kj_per_mol": 12.73}
{"conformer": "4", "shape": "C1-C2-C3-C4 -180°; C3-C4-N5-H12 -143°; C3-C4-C6-O7 10°", "delta_e_kj_per_mol": 19.79}

### C=C/C=C(\N)C=O

{"conformer": "1", "shape": "C1-C2-C3-C4 -177°; C3-C4-N5-H12 30°; C3-C4-C6-O7 -177°", "delta_e_kj_per_mol": 0.00}
{"conformer": "2", "shape": "C1-C2-C3-C4 -23°; C3-C4-N5-H12 -27°; C3-C4-C6-O7 175°", "delta_e_kj_per_mol": 5.01}
{"conformer": "3", "shape": "C1-C2-C3-C4 179°; C3-C4-N5-H12 -22°; C3-C4-C6-O7 3°", "delta_e_kj_per_mol": 24.85}
{"conformer": "4", "shape": "C1-C2-C3-C4 27°; C3-C4-N5-H12 154°; C3-C4-C6-O7 3°", "delta_e_kj_per_mol": 29.69}